## Calculated geometry and vibrations of COC(=O)N[C@]1([Si](C)(C)C)[C@H]2O[C@@H](O)C[C@H]2C[C@@]1(C=O)C(F)(F)F, C14H22F3NO5Si (isolated molecules, Å, at the energy minimum)

Frequencies (harmonic, cm-1): 35, 45, 65, 67, 82, 90, 92, 101, 111, 118, 130, 140, 145, 150, 156, 162, 177, 187, 202, 215, 224, 232, 239, 261, 271, 281, 294, 312, 334, 342, 362, 376, 392, 406, 462, 480, 508, 538, 562, 585, 588, 632, 642, 651, 686, 693, 701, 706, 713, 746, 768, 783, 788, 793, 831, 862, 871, 873, 878, 900, 909, 950, 964, 988, 1014, 1036, 1066, 1074, 1094, 1096, 1123, 1127, 1150, 1160, 1177, 1190, 1196, 1204, 1218, 1227, 1244, 1265, 1280, 1288, 1293, 1304, 1306, 1316, 1342, 1346, 1348, 1367, 1379, 1390, 1419, 1457, 1459, 1461, 1467, 1471, 1472, 1481, 1485, 1497, 1498, 1506, 1511, 1547, 1783, 1794, 2963, 3026, 3031, 3035, 3044, 3056, 3067, 3067, 3082, 3094, 3110, 3118, 3122, 3125, 3130, 3133, 3147, 3150, 3166, 3180, 3630, 3805
Zero-point energy: 9.860 eV
Entropy at 298.15 K (vibrations below 60 cm^-1 counted as 60): 720.1 J/(mol K)
Rotational constants (GHz): 0.289, 0.206, 0.203

46
C14H22F3NO5Si
N 1.4293 0.7798 0.3254
H 3.0074 -1.4119 1.3254
O 0.6882 2.8654 -0.2763
H -3.6446 1.3224 -1.8095
H 0.7588 0.0298 2.9443
C -0.5589 0.4136 -1.1086
C -0.1536 -3.2771 -0.2821
H 2.6659 -3.0994 1.0379
H -1.3118 2.3612 1.1444
H 2.6326 -0.7967 -1.7206
H -2.7166 1.3192 1.2598
C 1.5536 2.1179 0.1164
H 2.8516 4.2241 -0.7494
F -2.4060 -0.4941 2.8472
O 2.8115 2.5016 0.4105
C 3.0346 3.9080 0.2739
Si 0.9732 -1.8023 -0.1494
F -0.7942 -1.8318 2.3807
H 1.7047 -2.2134 2.2104
C 2.1942 -2.1351 1.2400
C -1.7442 1.3202 -0.7047
H -3.3297 -1.8984 -1.6629
H 2.2574 0.3342 0.6803
F -2.3378 -1.4528 0.9239
H 0.1213 0.9052 -1.8064
H 2.4994 -2.5432 -1.9201
H 2.3801 4.4593 0.9435
H 0.4839 -4.1361 -0.5079
C -1.5816 -0.8733 1.8631
C -2.3756 -0.3729 -2.3024
C 0.2119 -0.0254 0.1563
O -0.0016 1.8860 3.0081
H 1.2500 -1.4875 -2.5824
O -1.1270 -0.7369 -1.7239
C 1.9293 -1.6290 -1.7427
H -1.6049 2.3111 -1.1253
C -2.9651 0.6292 -1.3191
C -1.7220 1.4078 0.8248
O -3.1269 -1.5145 -2.5213
H -0.8594 -3.1543 -1.0997
C -0.7787 0.3070 1.3449
H -2.2073 0.0643 -3.2898
C 0.0630 0.7817 2.5376
H 4.0733 4.0617 0.5421
H -3.5304 0.0779 -0.5674
H -0.6972 -3.5025 0.6310